# Isomers (computed, gas phase, 298.15 K)

## C12H12F3N3O5 (±0.014 eV)

{"isomer": "O=C(NCO[C@@H]1O[C@H]1OC(F)(F)F)Nc1cccc(/C=N/O)c1", "delta_h_relative_to_the_lowest_isomer_listed_ev": 0.000}
{"isomer": "O=C(NCO[C@@H]1O[C@H]1OC(F)(F)F)Nc1cccc(/C=N\\O)c1", "delta_h_relative_to_the_lowest_isomer_listed_ev": 0.125}
{"isomer": "O=C(NCO[C@@H]1O[C@@H]1OC(F)(F)F)Nc1cccc(/C=N/O)c1", "delta_h_relative_to_the_lowest_isomer_listed_ev": 0.167}
{"isomer": "O=C(NCO[C@@H]1O[C@@H]1OC(F)(F)F)Nc1cccc(/C=N\\O)c1", "delta_h_relative_to_the_lowest_isomer_listed_ev": 0.248}

## C11H17F3OS (±0.011 eV)

{"isomer": "OCC[C@@H]1C[C@@H]2[C@H](C(F)(F)F)CCS[C@@H]2C1", "delta_h_relative_to_the_lowest_isomer_listed_ev": 0.000}
{"isomer": "OCC[C@@H]1C[C@@H]2[C@H](C1)SCC[C@@H]2C(F)(F)F", "delta_h_relative_to_the_lowest_isomer_listed_ev": 0.011}
{"isomer": "OCC[C@@H]1C[C@H]2[C@@H](C1)SCC[C@@H]2C(F)(F)F", "delta_h_relative_to_the_lowest_isomer_listed_ev": 0.045}
{"isomer": "OCC[C@@H]1C[C@@H]2[C@H](C1)SCC[C@H]2C(F)(F)F", "delta_h_relative_to_the_lowest_isomer_listed_ev": 0.134}

## C9H13NO2 (±0.01 eV)

{"isomer": "O=[N+]([O-])/C(=C/C1CCC1)C1CC1", "delta_h_relative_to_the_lowest_isomer_listed_ev": 0.000}
{"isomer": "O=[N+]([O-])/C(=C\\C1CCC1)C1CC1", "delta_h_relative_to_the_lowest_isomer_listed_ev": 0.053}

## C8H11BN2O2 (±0.02 eV)

{"isomer": "Nc1ccc2c(n1)C[C@@H](B(O)O)C2", "delta_h_relative_to_the_lowest_isomer_listed_ev": 0.000}
{"isomer": "OB(O)[C@@H]1CCc2cncnc2C1", "delta_h_relative_to_the_lowest_isomer_listed_ev": 0.128}

## C8H12O4S (±0.01 eV)

{"isomer": "CS(=O)(=O)[C@@H]1C[C@@H](C2CC2)C(=O)O1", "delta_h_relative_to_the_lowest_isomer_listed_ev": 0.000}
{"isomer": "CS(=O)(=O)[C@@H]1C[C@H](C2CC2)C(=O)O1", "delta_h_relative_to_the_lowest_isomer_listed_ev": 0.045}

## C6H8ClF2N3O (±0.02 eV)

{"isomer": "OCCc1nnc(CCl)n1C(F)F", "delta_h_relative_to_the_lowest_isomer_listed_ev": 0.000}
{"isomer": "C#CC(F)(F)[C@@H]1ONC[C@]1(Cl)NN", "delta_h_relative_to_the_lowest_isomer_listed_ev": 4.126}

## C15H15FN2O3 (±0.04 eV)

{"isomer": "CC(=O)c1c(C(C)(C)CC(=O)O)ccc2nc(F)ncc12", "delta_h_relative_to_the_lowest_isomer_listed_ev": 0.000}
{"isomer": "ONc1cc([C@@H](O)c2cccc3c2CCC3)c(F)nc1O", "delta_h_relative_to_the_lowest_isomer_listed_ev": 1.956}
{"isomer": "CC(C)(C)c1cccc(F)c1C(=O)Nc1cnoc1C=O", "delta_h_relative_to_the_lowest_isomer_listed_ev": 2.190}
{"isomer": "CN(C)COC(=O)c1ccc(F)c2ccc(/C=N/O)cc12", "delta_h_relative_to_the_lowest_isomer_listed_ev": 2.203}
{"isomer": "CCc1cc2c(C(C)=O)nccc2c(C)c1[C@@H](F)[N+](=O)[O-]", "delta_h_relative_to_the_lowest_isomer_listed_ev": 3.355}

## C10H11NO3 (±0.03 eV)

{"isomer": "Nc1ccc(C/C(O)=C/C(=O)O)cc1", "delta_h_relative_to_the_lowest_isomer_listed_ev": 0.000}
{"isomer": "NC(=O)C/C(O)=C/Oc1ccccc1", "delta_h_relative_to_the_lowest_isomer_listed_ev": 1.032}
{"isomer": "CC(=O)O/C=C(\\O)Cc1ccncc1", "delta_h_relative_to_the_lowest_isomer_listed_ev": 1.167}
{"isomer": "Cc1ccc(/C=C(\\O)C[N+](=O)[O-])cc1", "delta_h_relative_to_the_lowest_isomer_listed_ev": 3.670}
{"isomer": "C/C(=C\\c1ccc([N+](=O)[O-])cc1)CO", "delta_h_relative_to_the_lowest_isomer_listed_ev": 3.985}